## Computed vibrations (gas phase, harmonic)

### C#C[C@]1(C)N[C@@H]2NCC[C@H]21, C8H12N2

Frequencies (harmonic, cm-1): 106, 130, 165, 200, 231, 242, 358, 388, 396, 466, 544, 584, 614, 642, 659, 663, 762, 790, 817, 851, 914, 935, 949, 964, 995, 1035, 1095, 1108, 1138, 1152, 1169, 1215, 1238, 1255, 1256, 1285, 1329, 1343, 1356, 1394, 1407, 1430, 1472, 1495, 1499, 1505, 1516, 2172, 2997, 3044, 3053, 3068, 3079, 3119, 3122, 3131, 3138, 3464, 3488, 3504
Zero-point energy: 119.3 kcal/mol
Entropy at 298.15 K (vibrations below 60 cm^-1 counted as 60): 389.7 J/(mol K)
Rotational constants (GHz): 2.633, 0.919, 0.899

### C#C[C@]1(C)NCC[C@H]2CC[C@H](F)C[C@@H]2[C@@H]1S(N)(=O)=O, C13H21FN2O2S

Frequencies (harmonic, cm-1): 21, 74, 77, 100, 118, 144, 157, 162, 188, 212, 228, 235, 260, 279, 293, 298, 308, 336, 351, 359, 363, 396, 419, 433, 474, 492, 502, 515, 530, 539, 584, 606, 637, 659, 670, 681, 715, 744, 796, 837, 849, 878, 889, 908, 926, 949, 970, 983, 1016, 1024, 1055, 1073, 1077, 1102, 1106, 1112, 1125, 1136, 1149, 1161, 1178, 1190, 1202, 1218, 1226, 1248, 1280, 1290, 1304, 1308, 1328, 1330, 1346, 1357, 1373, 1380, 1392, 1400, 1404, 1407, 1412, 1417, 1423, 1481, 1492, 1496, 1501, 1507, 1515, 1532, 1538, 1584, 2168, 2997, 3007, 3020, 3028, 3032, 3044, 3047, 3048, 3048, 3072, 3074, 3081, 3082, 3100, 3118, 3136, 3160, 3459, 3513, 3551, 3626
Zero-point energy: 212.6 kcal/mol
Entropy at 298.15 K (vibrations below 60 cm^-1 counted as 60): 567.8 J/(mol K)
Rotational constants (GHz): 0.536, 0.283, 0.246

### C#C[C@]1(C)NCC[C@@H]2CC[C@H](F)C[C@@H]2[C@H]1S(N)(=O)=O, C13H21FN2O2S

Frequencies (harmonic, cm-1): 31, 75, 82, 97, 123, 135, 151, 180, 200, 218, 227, 248, 264, 273, 290, 308, 318, 343, 360, 363, 391, 419, 440, 459, 472, 486, 497, 533, 552, 559, 597, 603, 653, 660, 662, 678, 709, 761, 794, 817, 855, 872, 897, 907, 921, 928, 956, 970, 997, 1029, 1035, 1055, 1073, 1089, 1095, 1111, 1132, 1139, 1150, 1166, 1182, 1191, 1203, 1216, 1233, 1243, 1261, 1276, 1294, 1313, 1329, 1333, 1347, 1365, 1374, 1380, 1398, 1403, 1412, 1416, 1416, 1421, 1452, 1480, 1489, 1499, 1501, 1506, 1510, 1519, 1525, 1593, 2175, 3010, 3027, 3028, 3029, 3034, 3047, 3054, 3055, 3058, 3077, 3078, 3081, 3095, 3104, 3112, 3140, 3161, 3462, 3527, 3554, 3639
Zero-point energy: 213.0 kcal/mol
Entropy at 298.15 K (vibrations below 60 cm^-1 counted as 60): 564.0 J/(mol K)
Rotational constants (GHz): 0.498, 0.287, 0.237

### C#C[C@]1(C)O[C@H](C(F)(F)F)[C@H]2[C@H](S)CN(C=O)[C@]2(C(=O)NC)O1, C13H15F3N2O4S

Frequencies (harmonic, cm-1): 31, 42, 49, 54, 78, 82, 95, 98, 107, 121, 152, 159, 175, 183, 197, 225, 242, 247, 251, 255, 262, 299, 306, 314, 345, 358, 381, 392, 413, 471, 488, 506, 520, 551, 570, 584, 588, 631, 659, 670, 676, 693, 710, 745, 760, 770, 839, 851, 874, 894, 918, 947, 965, 1016, 1031, 1065, 1079, 1089, 1107, 1125, 1148, 1152, 1159, 1173, 1192, 1196, 1208, 1215, 1234, 1236, 1249, 1260, 1303, 1304, 1323, 1342, 1358, 1372, 1411, 1414, 1417, 1438, 1453, 1456, 1488, 1492, 1499, 1514, 1522, 1597, 1730, 1750, 2174, 2732, 2993, 3030, 3046, 3058, 3064, 3105, 3114, 3125, 3139, 3160, 3162, 3164, 3459, 3594
Zero-point energy: 175.9 kcal/mol
Entropy at 298.15 K (vibrations below 60 cm^-1 counted as 60): 663.8 J/(mol K)
Rotational constants (GHz): 0.330, 0.233, 0.195

### C#C[C@]1(C)O[C@H](C(F)(F)F)[C@H]2[C@H](S)CN(C=O)[C@@]2(C(=O)NC)O1, C13H15F3N2O4S

Frequencies (harmonic, cm-1): 33, 48, 53, 69, 72, 78, 90, 101, 125, 134, 153, 167, 182, 209, 215, 232, 235, 240, 243, 272, 289, 306, 317, 333, 350, 356, 383, 412, 459, 462, 511, 517, 540, 565, 579, 580, 607, 621, 673, 678, 682, 692, 743, 756, 759, 784, 798, 840, 885, 928, 945, 964, 978, 996, 1031, 1035, 1064, 1079, 1099, 1118, 1144, 1154, 1159, 1177, 1188, 1202, 1207, 1212, 1221, 1246, 1260, 1274, 1288, 1313, 1322, 1336, 1354, 1358, 1388, 1405, 1416, 1428, 1443, 1458, 1489, 1490, 1492, 1514, 1517, 1603, 1726, 1752, 2174, 2634, 2999, 3008, 3036, 3049, 3068, 3121, 3123, 3128, 3132, 3160, 3163, 3165, 3457, 3573
Zero-point energy: 176.1 kcal/mol
Entropy at 298.15 K (vibrations below 60 cm^-1 counted as 60): 655.6 J/(mol K)
Rotational constants (GHz): 0.333, 0.239, 0.195

### C#C[C@]1(C)O[C@H](C(F)(F)F)[C@@H]2[C@@H](S)CN(C=O)[C@]2(C(=O)NC)O1, C13H15F3N2O4S

Frequencies (harmonic, cm-1): 40, 51, 52, 67, 82, 88, 91, 101, 110, 126, 148, 166, 191, 197, 210, 222, 233, 249, 258, 280, 299, 308, 339, 354, 366, 376, 400, 411, 417, 454, 504, 526, 549, 558, 562, 581, 619, 651, 668, 682, 692, 693, 732, 751, 763, 799, 825, 841, 869, 922, 944, 979, 993, 998, 1022, 1028, 1055, 1072, 1088, 1099, 1121, 1150, 1154, 1171, 1185, 1195, 1206, 1209, 1222, 1244, 1259, 1263, 1283, 1306, 1321, 1337, 1356, 1361, 1378, 1405, 1415, 1437, 1439, 1456, 1484, 1494, 1495, 1517, 1517, 1580, 1746, 1754, 2179, 2629, 3005, 3044, 3045, 3051, 3059, 3113, 3128, 3130, 3145, 3147, 3161, 3163, 3458, 3646
Zero-point energy: 176.3 kcal/mol
Entropy at 298.15 K (vibrations below 60 cm^-1 counted as 60): 653.9 J/(mol K)
Rotational constants (GHz): 0.316, 0.232, 0.195